**Proton affinity by substituent, calculated (gas phase, 298.15 K, machine-learned potential, ±2 kJ/mol)**

substituent: molecule | product | proton affinity (kJ/mol)
- dihydroxyboryl: N#CC(N)(N)CB(O)O | [NH+]#CC(N)(N)CB(O)O | 813.3
- allyl: C=CCCC(N)(N)C#N | C=CCCC(N)(N)C#[NH+] | 815.5
- silyl: N#CC(N)(N)C[SiH3] | [NH+]#CC(N)(N)C[SiH3] | 806.7
- tert-butyl: CC(C)(C)CC(N)(N)C#N | CC(C)(C)CC(N)(N)C#[NH+] | 813.4
- H: CC(N)(N)C#N | CC(N)(N)C#[NH+] | 803.3
- ethyl: CCCC(N)(N)C#N | CCCC(N)(N)C#[NH+] | 811.1

- cyano: CC(=O)OC(C)C#N | CC(=[OH+])OC(C)C#N | 789.6
- chloro: CC(=O)OC(C)Cl | CC(=[OH+])OC(C)Cl | 806.7
- 4-aminophenyl: CC(=O)OC(C)c1ccc(N)cc1 | CC(=[OH+])OC(C)c1ccc(N)cc1 | 882.8
- trimethylsilyl: CC(=O)OC(C)[Si](C)(C)C | CC(=[OH+])OC(C)[Si](C)(C)C | 858.3
- cyanomethyl: CC(=O)OC(C)CC#N | CC(=[OH+])OC(C)CC#N | 822.2
- phenoxy: CC(=O)OC(C)Oc1ccccc1 | CC(=[OH+])OC(C)Oc1ccccc1 | 856.9
- 4-methylphenyl: CC(=O)OC(C)c1ccc(C)cc1 | CC(=[OH+])OC(C)c1ccc(C)cc1 | 868.7
- phenyl: CC(=O)OC(C)c1ccccc1 | CC(=[OH+])OC(C)c1ccccc1 | 860.1
- propynyl: CC#CC(C)OC(C)=O | CC#CC(C)OC(C)=[OH+] | 856.9
- 2-furyl: CC(=O)OC(C)c1ccco1 | CC(=[OH+])OC(C)c1ccco1 | 862.6
- 4-cyanophenyl: CC(=O)OC(C)c1ccc(C#N)cc1 | CC(=[OH+])OC(C)c1ccc(C#N)cc1 | 823.5
- silyl: CC(=O)OC(C)[SiH3] | CC(=[OH+])OC(C)[SiH3] | 836.1